Computed geometry (gas phase, Å, at the energy minimum):

18
C6H7N3OS
C 0.847 -0.489 -1.144
H 1.955 -2.033 -3.874
H -2.031 1.915 3.808
N -0.375 -1.028 -1.240
C -1.251 -0.691 -0.303
O 2.977 -0.421 -2.233
H -2.241 -1.124 -0.376
H -0.451 1.176 3.497
H -1.000 2.575 2.528
H 0.719 1.365 1.495
C 1.852 -0.870 -2.213
N 1.259 0.349 -0.202
H 0.409 -2.053 -3.054
C -1.307 1.664 3.037
C 0.371 0.681 0.734
S -2.167 0.550 1.919
N 1.363 -1.750 -3.117
C -0.931 0.183 0.740

Structure: CSc1cnc(C(N)=O)nc1

18
C6H8N2OS
N 0.740 0.851 -0.351
C 1.606 0.210 0.420
C -0.877 -0.787 0.263
H 3.699 -0.009 0.198
H -0.090 -2.277 1.618
C -3.366 -0.448 -0.868
C 2.998 0.772 0.504
H -1.190 0.893 -1.064
C 0.123 -1.381 1.046
S -2.460 -1.535 0.238
O 3.164 1.915 -0.293
N 1.352 -0.897 1.131
H -4.366 -0.868 -0.933
C -0.501 0.354 -0.430
H -3.430 0.560 -0.465
H -2.921 -0.435 -1.860
H 2.306 2.080 -0.705
H 3.209 1.003 1.551

Structure: CSc1cnc(CO)nc1

14
C5H5ClN2S
C -0.074 2.385 -1.090
Cl -1.051 -3.520 2.163
C -0.445 -2.193 1.246
H -0.982 2.018 -1.562
N -1.240 -1.144 1.140
S 1.219 1.139 -1.110
N 0.769 -2.349 0.729
C 0.497 -0.145 -0.165
C -0.760 -0.118 0.429
H 2.217 -1.434 -0.402
H -0.280 2.725 -0.078
H 0.316 3.217 -1.670
H -1.414 0.738 0.343
C 1.229 -1.321 0.027

Structure: CSc1cnc(Cl)nc1

15
C5H6N2OS
C 0.262 0.433 0.476
C -0.466 -0.604 1.050
N -0.187 -1.885 0.819
C 0.840 -2.115 0.002
H -2.095 1.818 -0.531
H -0.711 2.342 -1.526
H 0.503 -3.921 0.251
H -1.292 -0.394 1.717
N 1.618 -1.222 -0.600
C 1.317 0.049 -0.349
C -1.224 2.467 -0.576
O 1.137 -3.394 -0.248
H -1.539 3.502 -0.469
H 1.941 0.799 -0.820
S -0.105 2.125 0.804

Structure: CSc1cnc(O)nc1

20
C6H8N2O2S2
S -0.997 3.119 -0.666
H -0.840 2.674 -3.033
C -0.734 0.944 0.921
O 0.265 -3.506 -0.237
H -0.712 4.387 -2.605
N 0.648 -0.557 -0.877
C 0.305 -0.962 0.334
C -0.444 1.495 -0.331
C -0.395 3.382 -2.339
H -0.995 -2.876 2.188
C 0.271 0.678 -1.208
H 0.453 -2.234 3.026
O 2.261 -2.585 0.917
C 0.083 -2.940 2.291
H 0.551 1.010 -2.197
H -1.279 1.513 1.663
N -0.362 -0.287 1.263
S 0.842 -2.628 0.732
H 0.690 3.329 -2.380
H 0.389 -3.955 2.536

Structure: CSc1cnc(S(C)(=O)=O)nc1